Acidities of COC(=O)CN=C=N, calculated (isolated molecules, 298.15 K, machine-learned potential, ±0.5 kcal/mol)

ion formed: atom, deprotonation enthalpy (kcal/mol)
COC(=O)[CH-]N=C=N: C, 357.2